**Calculated enthalpies of isomers (gas phase, 298.15 K)**

**C12H16ClNO (±0.2 kcal/mol)**

isomer	relative enthalpy (kcal/mol)
COc1ccc(CN(C)/C=C\CCl)cc1	3.7
COc1ccc(CN(C)/C=C/CCl)cc1	0.0

**C12H14O (±0.2 kcal/mol)**

isomer	relative enthalpy (kcal/mol)
C/C=C\[C@@H](C=O)c1ccc(C)cc1	1.3
C/C=C/[C@@H](C=O)c1ccc(C)cc1	0.0

**C7H9N3O2 (±0.5 kcal/mol)**

isomer	relative enthalpy (kcal/mol)
Cc1ccc([N+](=O)[O-])c(NN)c1	87.3
CN(C)c1cncc([N+](=O)[O-])c1	85.7
NCNc1cccc([N+](=O)[O-])c1	72.4
N[C@@H](Cc1ccncc1)[N+](=O)[O-]	67.9
CC(=O)Nc1cc([C@@H]2CO2)[nH]n1	36.3
COC(=O)c1ncc(CN)cn1	18.6
CC(=O)Oc1cnc(CN)cn1	12.1
CC(=O)Oc1cnc(CN)nc1	11.7
CC(=O)N[C@@](O)(C#N)CCC#N	10.7
CC(=O)Nc1cc(C(C)=O)n[nH]1	5.0
CN(C)c1ccnc(C(=O)O)n1	1.7
O=C(CCO)Nc1ccncn1	0.0

**C10H18N2OS (±0.2 kcal/mol)**

isomer	relative enthalpy (kcal/mol)
O=C(N[C@@H]1CCCSC1)[C@@H]1CCCN1	0.3
O=C(N[C@@H]1CCCSC1)[C@H]1CCCN1	0.0

**C3H8N2O2SSi (±0.4 kcal/mol)**

isomer	relative enthalpy (kcal/mol)
CC(=O)ONC(=S)N[SiH3]	41.2
COC(=O)NC(=S)N[SiH3]	0.0

**C17H30N2O2 (±0.9 kcal/mol)**

isomer	relative enthalpy (kcal/mol)
COC(=O)CN([C@@H]1CC[C@@H]2CCCC[C@H]2C1)[C@H]1CCCN1	16.2
CC(=O)N[C@@H]1C[C@@]23CCCC[C@@H]2CC[C@@H]3CN[C@H](O)[C@@H]1C	0.0

**C16H18N4O2S (±1 kcal/mol)**

isomer	relative enthalpy (kcal/mol)
C#C/C(=N\O)[C@@]1(CNc2cccc3nnoc23)CCCCCS1	74.1
C=C[C@@H]1CCC[C@]2(C(=O)c3ncc4nnoc4n3)SC[C@H](C)[C@@H]12	12.2
COc1cc(/N=C/[C@@]2(S)CCNC2)c2cc(C(C)=O)nnc2c1	0.0

**C13H19BrO (±0.7 kcal/mol)**

isomer	relative enthalpy (kcal/mol)
C#C[C@@H]1CC[C@H](Br)C[C@]1(C(C)=O)C(C)C	29.6
CC(C)(C)[C@@H](Br)CCOc1ccccc1	0.4
CC(C)O[C@@H](c1ccc(Br)cc1)C(C)C	0.0